Conformers of C=C[C@H](O/C=C\CF)C(F)(F)F (computed, isolated molecules, atoms numbered as in the SMILES, hydrogens last, ±0.4 kJ/mol)

{"conformer": "1", "shape": "C1-C2-C3-O4 -125°; C2-C3-O4-C5 69°; C3-O4-C5-C6 -162°; C5-C6-C7-F8 124°; C2-C3-C9-F10 179°", "energy_above_the_lowest_kj_per_mol": 0.0}
{"conformer": "2", "shape": "C1-C2-C3-O4 -123°; C2-C3-O4-C5 73°; C3-O4-C5-C6 164°; C5-C6-C7-F8 -126°; C2-C3-C9-F10 59°", "energy_above_the_lowest_kj_per_mol": 0.6}
{"conformer": "3", "shape": "C1-C2-C3-O4 -5°; C2-C3-O4-C5 150°; C3-O4-C5-C6 164°; C5-C6-C7-F8 -128°; C2-C3-C9-F10 -59°", "energy_above_the_lowest_kj_per_mol": 0.7}
{"conformer": "4", "shape": "C1-C2-C3-O4 -128°; C2-C3-O4-C5 151°; C3-O4-C5-C6 180°; C5-C6-C7-F8 122°; C2-C3-C9-F10 177°", "energy_above_the_lowest_kj_per_mol": 1.7}